Calculated conformers (gas phase, atoms numbered as in the SMILES, hydrogens last, ±0.4 kJ/mol)

C1CC[C@@H]2N[C@@H]2C1

conformer	shape	relative energy (kJ/mol)
1	differs in other angles	0.0
2	differs in other angles	6.2
3	differs in other angles	14.9
4	differs in other angles	21.9

C1CC[C@H]2N[C@H]2CC1

conformer	shape	relative energy (kJ/mol)
1	differs in other angles	0.0
2	differs in other angles	6.0
3	differs in other angles	9.7
4	differs in other angles	19.2
5	differs in other angles	19.7

C1CC[C@H]2N[C@H]2SC1

conformer	shape	relative energy (kJ/mol)
1	differs in other angles	0.0
2	differs in other angles	8.4
3	differs in other angles	9.0
4	differs in other angles	20.3
5	differs in other angles	24.1

C1CC[C@H]2N[C@H]3CCC[C@@H]3[C@@H]2CNC1

conformer	shape	relative energy (kJ/mol)
1	differs in other angles	0.0
2	differs in other angles	6.6
3	differs in other angles	11.5
4	differs in other angles	21.7